Tautomeric equilibria, computed (isolated molecules, 298.15 K, machine-learned potential, ±0.4 kcal/mol):

| tautomer A | tautomer B | ΔH (A to B) (kcal/mol) | ΔG (A to B) (kcal/mol) | B at equilibrium (%) |
| --- | --- | --- | --- | --- |
| [O-][N+](O)=C=CCOO | O=[N+]([O-])C=CCOO | -38.8 | -37.9 | >99 |